Calculated positions (Å) and forces (eV/Å, ±0.009), a distorted molecule. Atoms in the order of the SMILES, hydrogens last

**C/C=C/[C@@H](C=O)P(C)C**

Energy above the relaxed shape: 5.419 eV

C1: at (3.015, 0.985, -0.831); force (-12.869, 0.502, -5.138)
C2: at (1.895, -0.157, -0.278); force (0.803, 3.526, 0.066)
C3: at (0.929, 0.341, 0.516); force (0.489, -16.995, -2.693)
C4: at (-0.132, -0.747, 1.119); force (-0.061, -0.146, 0.362)
C5: at (-0.531, -0.473, 2.720); force (0.419, -3.670, -7.594)
O6: at (-0.458, 0.652, 2.940); force (-0.217, 4.647, 3.832)
P7: at (-1.891, -0.842, 0.084); force (1.232, 0.450, 4.078)
C8: at (-1.264, -1.258, -1.459); force (1.347, 2.072, -2.358)
C9: at (-2.087, 0.930, -0.066); force (-4.394, -1.112, -4.442)
H10: at (2.726, 0.841, -1.973); force (1.809, 0.384, 1.957)
H11: at (2.473, 1.952, -0.607); force (1.676, -0.940, 0.386)
H12: at (3.801, 0.642, -0.489); force (8.163, -2.072, 2.832)
H13: at (1.910, -1.188, -0.607); force (0.326, 0.051, 0.175)
H14: at (0.771, 1.169, 0.734); force (-2.025, 13.431, 3.526)
H15: at (0.248, -1.797, 1.069); force (0.026, 0.717, -0.320)
H16: at (-1.034, -1.374, 3.077); force (-0.105, 0.177, 1.544)
H17: at (-0.998, -2.261, -1.455); force (0.819, -1.881, -0.093)
H18: at (-0.387, -0.576, -1.780); force (-1.409, -1.167, 0.228)
H19: at (-2.122, -1.192, -2.122); force (0.108, 0.261, -0.541)
H20: at (-2.209, 1.436, 0.791); force (-0.457, 1.635, 3.215)
H21: at (-1.504, 1.465, -0.733); force (2.096, 0.710, -1.032)
H22: at (-3.148, 1.099, -0.728); force (2.224, -0.579, 2.012)